# Calculated conformers (gas phase, atoms numbered as in the SMILES, hydrogens last, machine-learned potential, ±0.004 eV)

## Cl[C@H]1SCC[C@H]1O[C@H]1CN[C@H]2CNCCN[C@H]21

conformer	shape	energy above the lowest (eV)
1	C5-C6-O7-C8 -170°; C6-O7-C8-C9 140°; hydrogen bond N10-H···N13 2.27 Å	0.000
2	C5-C6-O7-C8 -168°; C6-O7-C8-C9 135°; hydrogen bond N16-H···O7 2.20 Å	0.007
3	C5-C6-O7-C8 -98°; C6-O7-C8-C9 67°; hydrogen bond N16-H···O7 2.11 Å	0.098
4	C5-C6-O7-C8 -83°; C6-O7-C8-C9 166°; hydrogen bond N16-H···O7 2.20 Å	0.120
5	C5-C6-O7-C8 31°; C6-O7-C8-C9 154°; hydrogen bond N16-H···O7 2.17 Å	0.158

## Cl[C@H]1SCC[C@H]1O[C@@H]1CN[C@H]2CNCCN[C@H]12

conformer	shape	energy above the lowest (eV)
1	C5-C6-O7-C8 -81°; C6-O7-C8-C9 -91°	0.000
2	C5-C6-O7-C8 -74°; C6-O7-C8-C9 -114°	0.003
3	C5-C6-O7-C8 -81°; C6-O7-C8-C9 -85°	0.079
4	C5-C6-O7-C8 -75°; C6-O7-C8-C9 -71°	0.124
5	C5-C6-O7-C8 -172°; C6-O7-C8-C9 -145°; hydrogen bond N16-H···O7 2.21 Å	0.150

## Cl[C@H]1c2[nH]nnc2O[C@H]1C[C@H]1COCc2ccc3nnccc3c21

conformer	shape	energy above the lowest (eV)
1	O8-C9-C10-C11 -63°; C9-C10-C11-C12 172°	0.000
2	O8-C9-C10-C11 -152°; C9-C10-C11-C12 -60°	0.032
3	O8-C9-C10-C11 -177°; C9-C10-C11-C12 56°	0.055
4	O8-C9-C10-C11 -60°; C9-C10-C11-C12 87°	0.072
5	O8-C9-C10-C11 -65°; C9-C10-C11-C12 -55°	0.082

## ClCO[C@H]1C[C@H]2CCC[C@H]2CN1

conformer	shape	energy above the lowest (eV)
1	Cl1-C2-O3-C4 70°; C2-O3-C4-C5 135°; O3 on C4 equatorial; C7 on C6 equatorial; C9 on C10 axial	0.000
2	Cl1-C2-O3-C4 95°; C2-O3-C4-C5 -58°; O3 on C4 equatorial; C7 on C6 equatorial; C9 on C10 axial	0.011
3	Cl1-C2-O3-C4 76°; C2-O3-C4-C5 90°; O3 on C4 equatorial; C7 on C6 equatorial; C9 on C10 axial	0.015
4	Cl1-C2-O3-C4 -77°; C2-O3-C4-C5 150°; O3 on C4 equatorial; C7 on C6 equatorial; C9 on C10 axial	0.043
5	Cl1-C2-O3-C4 75°; C2-O3-C4-C5 88°	0.122